Effects of one substituent, calculated (isolated molecules, 298.15 K, ±3 kJ/mol)

Bond dissociation enthalpy:

substituent: molecule | product | bond dissociation enthalpy (kJ/mol)
- trifluoromethyl: FC(F)(F)CSCS | [CH2]C(F)(F)F + [S]CS | 316
- chloro: SCSCCl | [S]CS + [CH2]Cl | 303
- hydroxymethyl: OCCSCS | [CH2]CO + [S]CS | 318
- benzyl: SCSCCc1ccccc1 | [S]CS + [CH2]Cc1ccccc1 | 319
- carboxy: O=C(O)CSCS | [CH2]C(=O)O + [S]CS | 291
- dimethylamino: CN(C)CSCS | [CH2]N(C)C + [S]CS | 282
- amino: NCSCS | [CH2]N + [S]CS | 283
- isopropyl: CC(C)CSCS | [CH2]C(C)C + [S]CS | 314
- methoxycarbonyl: COC(=O)CSCS | [CH2]C(=O)OC + [S]CS | 293
- cyano: N#CCSCS | [CH2]C#N + [S]CS | 275
- mercapto: SCSCS | [CH2]S + [S]CS | 288
- ethynyl: C#CCSCS | C#C[CH2] + [S]CS | 262
- bromo: SCSCBr | [S]CS + [CH2]Br | 309
- acetyl: CC(=O)CSCS | [CH2]C(C)=O + [S]CS | 291
- methylthio: CSCSCS | [CH2]SC + [S]CS | 283
- H: CSCS | [CH3] + [S]CS | 311
- methoxy: COCSCS | [CH2]OC + [S]CS | 301
- phenyl: SCSCc1ccccc1 | [S]CS + [CH2]c1ccccc1 | 268
- formyl: O=CCSCS | [CH2]C=O + [S]CS | 283
- methyl: CCSCS | [CH2]C + [S]CS | 310
- vinyl: C=CCSCS | [CH2]C=C + [S]CS | 257
- acetoxy: CC(=O)OCSCS | [CH2]OC(C)=O + [S]CS | 310
- methylsulfonyl: CS(=O)(=O)CSCS | [CH2]S(C)(=O)=O + [S]CS | 327
- fluoro: FCSCS | [CH2]F + [S]CS | 318
- hydroxy: OCSCS | [CH2]O + [S]CS | 300
- tert-butyl: CC(C)(C)CSCS | [CH2]C(C)(C)C + [S]CS | 314
- carbamoyl: NC(=O)CSCS | [CH2]C(N)=O + [S]CS | 300
- ethyl: CCCSCS | [CH2]CC + [S]CS | 312
- nitro: O=[N+]([O-])CSCS | [CH2][N+](=O)[O-] + [S]CS | 307
- acetamido: CC(=O)NCSCS | [CH2]NC(C)=O + [S]CS | 294
- cyclopropyl: SCSCC1CC1 | [S]CS + [CH2]C1CC1 | 304
- aminomethyl: NCCSCS | [CH2]CN + [S]CS | 316

substituent: molecule | product | bond dissociation enthalpy (kJ/mol)
- mercapto: O=C(OCCc1ccccc1)c1cccc(S)c1 | O=C(OCCc1ccccc1)c1[c]ccc(S)c1 + [H] | 480
- chloro: O=C(OCCc1ccccc1)c1cccc(Cl)c1 | O=C(OCCc1ccccc1)c1[c]ccc(Cl)c1 + [H] | 480
- fluoro: O=C(OCCc1ccccc1)c1cccc(F)c1 | O=C(OCCc1ccccc1)c1[c]ccc(F)c1 + [H] | 480
- amino: Nc1cccc(C(=O)OCCc2ccccc2)c1 | Nc1cc[c]c(C(=O)OCCc2ccccc2)c1 + [H] | 480
- bromo: O=C(OCCc1ccccc1)c1cccc(Br)c1 | O=C(OCCc1ccccc1)c1[c]ccc(Br)c1 + [H] | 480
- H: O=C(OCCc1ccccc1)c1ccccc1 | O=C(OCCc1ccccc1)c1[c]cccc1 + [H] | 476
- methyl: Cc1cccc(C(=O)OCCc2ccccc2)c1 | Cc1cc[c]c(C(=O)OCCc2ccccc2)c1 + [H] | 477
- hydroxy: O=C(OCCc1ccccc1)c1cccc(O)c1 | O=C(OCCc1ccccc1)c1[c]ccc(O)c1 + [H] | 480

Proton affinity:

substituent: molecule | product | proton affinity (kJ/mol)
- benzyl: C#CC(O)C(=O)OCCc1ccccc1 | C#CC([OH2+])C(=O)OCCc1ccccc1 | 821
- hydroxymethyl: C#CC(O)C(=O)OCCO | C#CC([OH2+])C(=O)OCCO | 808
- trifluoromethyl: C#CC(O)C(=O)OCC(F)(F)F | C#CC([OH2+])C(=O)OCC(F)(F)F | 772
- cyano: C#CC(O)C(=O)OCC#N | C#CC([OH2+])C(=O)OCC#N | 763
- chloro: C#CC(O)C(=O)OCCl | C#CC([OH2+])C(=O)OCCl | 778
- bromo: C#CC(O)C(=O)OCBr | C#CC([OH2+])C(=O)OCBr | 778
- nitro: C#CC(O)C(=O)OC[N+](=O)[O-] | C#CC([OH2+])C(=O)OC[N+](=O)[O-] | 761
- formyl: C#CC(O)C(=O)OCC=O | C#CC([OH2+])C(=O)OCC=O | 806
- fluoro: C#CC(O)C(=O)OCF | C#CC([OH2+])C(=O)OCF | 775